**Calculated electron affinities of radicals (isolated molecules, 298.15 K, ±2 kJ/mol)**

radical                          anion                             electron affinity (kJ/mol)
CC(C)COc1cccc(C[NH])c1           CC(C)COc1cccc(C[NH-])c1           105.6
CC(C)COc1cccc([NH])c1            CC(C)COc1cccc([NH-])c1            159.9
[CH2]S(=O)(=O)c1cccc(OCC(C)C)c1  [CH2-]S(=O)(=O)c1cccc(OCC(C)C)c1  228.8